Heats of reaction, calculated (gas phase, 298.15 K, machine-learned potential, ±3 kJ/mol)

{"reaction": "NC(=O)C1CCC(CF)C1 + methane, C → CC1CCC(CF)C1 + formamide, NC=O", "type": "exchange of groups with methane", "reaction_enthalpy_kj_per_mol": 37.4}
{"reaction": "NC(=O)C1CCC(CF)C1 + chlorine, ClCl → NC(=O)C1CCC(C(F)Cl)C1 + hydrogen chloride, Cl", "type": "chlorination of a saturated carbon", "reaction_enthalpy_kj_per_mol": -137.5}
{"reaction": "NC(=O)C1CCC(CF)C1 + chlorine, ClCl → NC(=O)C1CCC(Cl)(CF)C1 + hydrogen chloride, Cl", "type": "chlorination of a saturated carbon", "reaction_enthalpy_kj_per_mol": -135.4}
{"reaction": "NC(=O)C1CCC(CF)C1 + water, O → ammonia, N + O=C(O)C1CCC(CF)C1", "type": "hydrolysis of the C(=O)-N bond", "reaction_enthalpy_kj_per_mol": 5.6}
{"reaction": "NC(=O)C1CCC(CF)C1 + methane, C → CC1CCC(C(N)=O)C1 + fluoromethane, CF", "type": "exchange of groups with methane", "reaction_enthalpy_kj_per_mol": 27.0}
{"reaction": "NC(=O)C1CCC(N)C1 + chlorine, ClCl → NC(=O)C1CC(N)CC1Cl + hydrogen chloride, Cl", "type": "chlorination of a saturated carbon", "reaction_enthalpy_kj_per_mol": -125.8}
{"reaction": "NC(=O)C1CCC(N)C1 + chlorine, ClCl → NC(=O)C1(Cl)CCC(N)C1 + hydrogen chloride, Cl", "type": "chlorination of a saturated carbon", "reaction_enthalpy_kj_per_mol": -123.5}
{"reaction": "NC(=O)C1CCC(N)C1 + water, O → ammonia, N + NC1CCC(C(=O)O)C1", "type": "hydrolysis of the C(=O)-N bond", "reaction_enthalpy_kj_per_mol": 11.4}
{"reaction": "NC(=O)C1CCC(N)C1 + methane, C → CC1CCC(N)C1 + formamide, NC=O", "type": "exchange of groups with methane", "reaction_enthalpy_kj_per_mol": 48.0}
{"reaction": "NC1CCC(C2CC2)C1 + chlorine, ClCl → NC1CCC(C2(Cl)CC2)C1 + hydrogen chloride, Cl", "type": "chlorination of a saturated carbon", "reaction_enthalpy_kj_per_mol": -128.6}
{"reaction": "NC1CCC(C2CC2)C1 + hydrogen, [H][H] → CC(C)C1CCC(N)C1", "type": "opening of the three-membered ring with hydrogen", "reaction_enthalpy_kj_per_mol": -156.7}
{"reaction": "NC1CCC(C2CC2)C1 + hydrogen, [H][H] → CCCC1CCC(N)C1", "type": "opening of the three-membered ring with hydrogen", "reaction_enthalpy_kj_per_mol": -148.4}
{"reaction": "NC1CCC(C2CC2)C1 + chlorine, ClCl → NC1CCC(Cl)(C2CC2)C1 + hydrogen chloride, Cl", "type": "chlorination of a saturated carbon", "reaction_enthalpy_kj_per_mol": -138.1}
{"reaction": "NC1CCC(Cl)C1 + chlorine, ClCl → NC1CC(Cl)C(Cl)C1 + hydrogen chloride, Cl", "type": "chlorination of a saturated carbon", "reaction_enthalpy_kj_per_mol": -127.3}
{"reaction": "NC1CCC(Cl)C1 + water, O → NC1CCC(O)C1 + hydrogen chloride, Cl", "type": "exchange of chlorine for hydroxyl", "reaction_enthalpy_kj_per_mol": 12.4}
{"reaction": "NC1CCC(Cl)C1 → NC1C=CCC1 + hydrogen chloride, Cl", "type": "loss of hydrogen chloride", "reaction_enthalpy_kj_per_mol": 61.6}
{"reaction": "NC1CCC(Cl)C1 + chlorine, ClCl → NC1CC(Cl)CC1Cl + hydrogen chloride, Cl", "type": "chlorination of a saturated carbon", "reaction_enthalpy_kj_per_mol": -129.6}
{"reaction": "NC1CCC(Cl)C1 → NC1CC=CC1 + hydrogen chloride, Cl", "type": "loss of hydrogen chloride", "reaction_enthalpy_kj_per_mol": 61.1}